Computed tautomers (isolated molecules, 298.15 K, from a machine-learned potential, ±1.7 kJ/mol)

| tautomer A | tautomer B | ΔH (A to B) (kJ/mol) | ΔG (A to B) (kJ/mol) | B at equilibrium (%) |
| --- | --- | --- | --- | --- |
| C#Cc1ccc(=S)[nH]c1 | C#Cc1ccc(S)nc1 | -7.7 | -9.3 | 98 |
| C=Cc1ccc(=N)[nH]c1 | C=Cc1ccc(N)nc1 | -53.8 | -54.6 | >99 |
| CC=C1C=CC(=N)N=C1 | C=Cc1ccc(N)nc1 | -75.5 | -74.4 | >99 |
| CC=C1C=CC(=O)C=N1 | C=Cc1ccc(O)cn1 | -37.6 | -36.2 | >99 |
| C=CC1=NCC(=O)C=C1 | C=Cc1ccc(O)cn1 | -73.9 | -71.0 | >99 |
| C=Cc1ccc(=O)[nH]c1 | C=Cc1ccc(O)nc1 | -1.3 | -1.4 | 63 |
| CC=C1C=CC(=O)N=C1 | C=Cc1ccc(O)nc1 | -62.0 | -59.4 | >99 |
| CC=C1C=CC(C)=CN1 | CCc1ccc(C)cn1 | -90.2 | -90.9 | >99 |
| C=CC1=CC=C(N)CN1 | CCc1ccc(N)cn1 | -127.5 | -128.4 | >99 |
| C=CC1=CCC(=N)CN1 | CCc1ccc(N)cn1 | -136.5 | -137.3 | >99 |
| CCC1=NCC(=N)C=C1 | CCc1ccc(N)cn1 | -104.3 | -103.3 | >99 |
| C=CC1=CCC(N)=CN1 | CCc1ccc(N)cn1 | -130.7 | -131.1 | >99 |
| C=CC1=CCC(=O)CN1 | CCc1ccc(O)cn1 | -102.6 | -101.6 | >99 |
| CCC1=NCC(=O)C=C1 | CCc1ccc(O)cn1 | -71.0 | -68.7 | >99 |
| C=CC1=CCC(O)=CN1 | CCc1ccc(O)cn1 | -130.2 | -130.3 | >99 |
| CCc1ccc(=O)[nH]c1 | CCc1ccc(O)nc1 | -3.8 | -3.5 | 81 |
| CCc1ccc(=S)[nH]c1 | CCc1ccc(S)nc1 | -6.4 | -8.2 | 96 |
| COC1=NCC(=O)C=C1 | COc1ccc(O)cn1 | -52.6 | -50.6 | >99 |